Bond dissociation enthalpies of C[Si](C)(C)C(=O)C=CC(O)CF, calculated (gas phase, 298.15 K, ±0.5 kcal/mol)

bond	radicals formed	bond dissociation enthalpy (kcal/mol)
C-C	C[Si](C)(C)C(=O)C=C[CH]O + [CH2]F	58.6
C-H	C[Si](C)(C)C(=O)C=C[C](O)CF + hydrogen atom ([H])	66.0
C-Si	C[Si](C)C + O=[C]C=CC(O)CF	76.1
C-O	C[Si](C)(C)C(=O)C=C[CH]CF + hydroxyl radical ([OH])	79.9
C-C	C[Si](C)(C)[C]=O + [CH]=CC(O)CF	87.2
C-Si	methyl radical ([CH3]) + C[Si](C)C(=O)C=CC(O)CF	89.3
C-C	[CH]=CC(=O)[Si](C)(C)C + O[CH]CF	96.2
C-H	[CH2][Si](C)(C)C(=O)C=CC(O)CF + hydrogen atom ([H])	100.7
C-H	C[Si](C)(C)C(=O)C=CC(O)[CH]F + hydrogen atom ([H])	101.3
C-H	C[Si](C)(C)C(=O)C=[C]C(O)CF + hydrogen atom ([H])	107.1
C-H	C[Si](C)(C)C(=O)[C]=CC(O)CF + hydrogen atom ([H])	107.9
O-H	C[Si](C)(C)C(=O)C=CC([O])CF + hydrogen atom ([H])	108.7
C-F	[CH2]C(O)C=CC(=O)[Si](C)(C)C + fluorine atom ([F])	113.3